Geometry (computed, isolated molecules, Å, at the energy minimum)

24
C8H11F3O2
H 1.544 2.530 2.921
C -1.122 0.131 1.341
F 1.482 1.005 -1.184
H -1.935 0.845 1.248
C -0.471 -0.601 -2.296
H 0.941 1.829 1.402
F 2.963 -0.316 -2.021
F 1.661 0.817 -3.312
H 0.277 -0.770 2.676
C 1.173 1.625 2.449
C 1.730 0.133 -2.164
C -1.406 -1.689 -1.932
H 0.112 -1.257 0.382
H -0.678 0.020 -3.155
H -2.126 0.266 -1.146
C -0.713 -0.560 0.277
H -0.956 -2.582 -1.524
H -1.253 -0.291 3.433
H -2.280 -1.840 -2.545
C -0.503 0.001 2.698
O 0.899 -0.922 -2.150
C -1.318 -0.448 -1.060
O 0.030 1.223 3.174
H 1.950 0.854 2.489
SMILES: COC/C=C/[C@@H]1C[C@@H]1OC(F)(F)F